Computed electron affinities of radicals (gas phase, 298.15 K, ±0.5 kcal/mol)

radical: anion, electron affinity (kcal/mol)
CS[CH]C(=O)CC1CC1: CS[CH-]C(=O)CC1CC1, 44.0
CSCC(=O)[CH]C1CC1: CSCC(=O)[CH-]C1CC1, 41.8
CS[CH]C(=O)CF: CS[CH-]C(=O)CF, 46.7
CSCC(=O)[CH]F: CSCC(=O)[CH-]F, 45.7
CS[CH]C(=O)CN: CS[CH-]C(=O)CN, 46.0
CSCC(=O)[CH]N: CSCC(=O)[CH-]N, 30.6
CSCC(=O)C[NH]: CSCC(=O)C[NH-], 34.2
CS[CH]C(=O)CNC(C)=O: CS[CH-]C(=O)CNC(C)=O, 53.2
CSCC(=O)[CH]NC(C)=O: CSCC(=O)[CH-]NC(C)=O, 46.7
CSCC(=O)C[N]C(C)=O: CSCC(=O)C[N-]C(C)=O, 73.6
[CH2]C(=O)NCC(=O)CSC: [CH2-]C(=O)NCC(=O)CSC, 45.3